Electron affinities of radicals (calculated, isolated molecules, 298.15 K, from a machine-learned potential, ±0.5 kcal/mol)

radical,anion,electron affinity (kcal/mol)
[CH2]S(=O)c1cccc(C(=O)O)c1,[CH2-]S(=O)c1cccc(C(=O)O)c1,50.9
CS(=O)c1cccc(C([O])=O)c1,CS(=O)c1cccc(C(=O)[O-])c1,91.3
[CH2]S(=O)c1cccc(C(N)=O)c1,[CH2-]S(=O)c1cccc(C(N)=O)c1,52.5
CS(=O)c1cccc(C([NH])=O)c1,CS(=O)c1cccc(C([NH-])=O)c1,78.1